Computed positions (Å), a relaxed molecule. Atoms in the order of the SMILES, hydrogens last

N#CC/C(=C\C1CCC1)C1CC1

{"atoms": ["N", "C", "C", "C", "C", "C", "C", "C", "C", "C", "C", "C", "H", "H", "H", "H", "H", "H", "H", "H", "H", "H", "H", "H", "H", "H", "H"],
 "positions": [[-1.08, 0.82, -4.01], [-0.39, 0.44, -3.17], [0.49, -0.02, -2.08], [0.18, 0.69, -0.78], [-0.2, 0.05, 0.33], [-0.41, -1.4, 0.55], [0.24, -2.05, 1.79], [-1.03, -2.92, 1.96], [-1.78, -1.87, 1.11], [0.35, 2.17, -0.85], [0.71, 2.98, 0.35], [1.73, 2.75, -0.73], [0.38, -1.1, -2.0], [1.52, 0.2, -2.38], [-0.41, 0.67, 1.2], [-0.16, -1.99, -0.34], [1.2, -2.55, 1.67], [0.33, -1.32, 2.6], [-0.93, -3.86, 1.42], [-1.39, -3.11, 2.96], [-2.21, -1.09, 1.73], [-2.52, -2.21, 0.39], [-0.29, 2.66, -1.58], [0.27, 3.96, 0.44], [0.86, 2.46, 1.29], [2.54, 2.07, -0.51], [1.99, 3.58, -1.37]]}

Bonds of each atom but hydrogen, with their lengths:
N1: C2 1.15
C2: N1 1.15, C3 1.47
C3: C2 1.47, C4 1.51, H13 1.09, H14 1.10
C4: C3 1.51, C5 1.34, C10 1.49
C5: C4 1.34, C6 1.48, H15 1.09
C6: C5 1.48, C7 1.54, C9 1.55, H16 1.10
C7: C6 1.54, C8 1.55, H17 1.09, H18 1.09
C8: C7 1.55, C9 1.55, H19 1.09, H20 1.08
C9: C6 1.55, C8 1.55, H21 1.09, H22 1.09
C10: C4 1.49, C11 1.49, C12 1.50, H23 1.09
C11: C10 1.49, C12 1.50, H24 1.08, H25 1.08
C12: C10 1.50, C11 1.50, H26 1.08, H27 1.08

Double bond: C4=C5
Triple bond: N1#C2